## Calculated enthalpies of isomers (gas phase, 298.15 K)

### C6H11F (±0.3 kcal/mol)

isomer: ΔH relative to the lowest isomer listed (kcal/mol)
- C[C@H]1CC[C@H](F)C1: 0.0
- FCC1CCCC1: 5.2
- C=C(C)CCCF: 16.4
- C=CC(C)(C)CF: 16.5
- FCCC1CCC1: 23.5
- FCCCC1CC1: 25.7

### C7H12O3S (±0.2 kcal/mol)

- CC/C(O)=C/C(=O)C[S@](C)=O: 0.0
- CC/C(O)=C\C(=O)C[S@](C)=O: 8.8

### C6H6N2O4 (±0.5 kcal/mol)

- CC(=O)Oc1nc(C(=O)O)c[nH]1: 0.0
- COC(=O)c1c[nH]c(C(=O)O)n1: 1.7
- COC(=O)c1nc(C(=O)O)c[nH]1: 1.8
- CC(=O)Nc1coc(C(=O)O)n1: 9.7
- CC(=O)Oc1coc(C(N)=O)n1: 14.8
- COC(=O)c1cc(C(N)=O)on1: 41.5
- N#CC/C=N\OC(=O)CC(=O)O: 52.0
- N#CC/C=C/C(=O)OC[N+](=O)[O-]: 98.5

### C7H9NSi (±0.4 kcal/mol)

- [SiH3]/C=C/c1ccncc1: 0.0
- C=Cc1cccnc1[SiH3]: 3.8
- CC#Cc1ccc([SiH3])[nH]1: 21.7